Reaction energies, computed (isolated molecules, 298.15 K, ±0.7 kcal/mol)

reaction	type	ΔH (kcal/mol)	Gibbs energy of reaction (kcal/mol)
CC(=O)OCC(=O)OP(=O)(O)O + O -> CC(=O)OCC(=O)O + O=P(O)(O)O	hydrolysis of the phosphate	-3.1	-6.2
CC(=O)OCC(=O)OP(=O)(O)O + ClCl -> O=C(CCl)OCC(=O)OP(=O)(O)O + Cl	chlorination of a saturated carbon	-20.7	-20.8